Conformers (computed, isolated molecules, atoms numbered as in the SMILES, hydrogens last, from a machine-learned potential, ±0.004 eV)

CC/C=C(/O)C[S@@](C)=O:

| conformer | shape | relative energy (eV) |
| --- | --- | --- |
| 1 | C1-C2-C3-C4 -113°; C3-C4-O5-H16 -154°; C3-C4-C6-S7 124°; C4-C6-S7-C8 -56°; hydrogen bond O5-H···O9 1.83 Å | 0.000 |
| 2 | C1-C2-C3-C4 108°; C3-C4-O5-H16 -152°; C3-C4-C6-S7 123°; C4-C6-S7-C8 -57°; hydrogen bond O5-H···O9 1.84 Å | 0.005 |
| 3 | C1-C2-C3-C4 111°; C3-C4-O5-H16 150°; C3-C4-C6-S7 -117°; C4-C6-S7-C8 -169°; hydrogen bond O5-H···O9 1.90 Å | 0.074 |
| 4 | C1-C2-C3-C4 -109°; C3-C4-O5-H16 152°; C3-C4-C6-S7 -119°; C4-C6-S7-C8 -169°; hydrogen bond O5-H···O9 1.89 Å | 0.078 |
| 5 | C1-C2-C3-C4 118°; C3-C4-O5-H16 -1°; C3-C4-C6-S7 -83°; C4-C6-S7-C8 -50° | 0.112 |

NC(=O)N(O)c1ccc2cncnc2c1:

| conformer | shape | relative energy (eV) |
| --- | --- | --- |
| 1 | H16-N1-C2-O3 -161°; N1-C2-N4-O5 -16°; C2-N4-O5-H18 119°; C2-N4-C6-C7 -49° | 0.000 |
| 2 | H16-N1-C2-O3 -13°; N1-C2-N4-O5 -171°; C2-N4-O5-H18 -9°; C2-N4-C6-C7 -118°; hydrogen bond O5-H···O3 1.83 Å | 0.037 |
| 3 | H16-N1-C2-O3 -159°; N1-C2-N4-O5 -16°; C2-N4-O5-H18 114°; C2-N4-C6-C7 129° | 0.058 |
| 4 | H16-N1-C2-O3 13°; N1-C2-N4-O5 168°; C2-N4-O5-H18 11°; C2-N4-C6-C7 -63°; hydrogen bond O5-H···O3 1.86 Å | 0.072 |

O=C(N[C@@H]1CCCC[C@H]2CCCC[C@H]2C1)C1CCCCCC1:

| conformer | shape | relative energy (eV) |
| --- | --- | --- |
| 1 | O1-C2-N3-C4 5°; C2-N3-C4-C5 -156°; O1-C2-C16-C17 -81°; C8 on C9 axial; C15 on C14 equatorial | 0.000 |
| 2 | O1-C2-N3-C4 1°; C2-N3-C4-C5 -156°; O1-C2-C16-C17 -83°; C8 on C9 equatorial; C15 on C14 axial | 0.045 |
| 3 | O1-C2-N3-C4 8°; C2-N3-C4-C5 -161°; O1-C2-C16-C17 19°; C8 on C9 axial; C15 on C14 equatorial | 0.133 |
| 4 | O1-C2-N3-C4 4°; C2-N3-C4-C5 -152°; O1-C2-C16-C17 -146°; C8 on C9 equatorial; C15 on C14 axial | 0.136 |
| 5 | O1-C2-N3-C4 -3°; C2-N3-C4-C5 58°; O1-C2-C16-C17 70°; C8 on C9 equatorial; C15 on C14 axial | 0.140 |

CC(C)(C)c1c(C(F)(F)F)ccc([N+](=O)[O-])c1C(=O)OCC=O:

| conformer | shape | relative energy (eV) |
| --- | --- | --- |
| 1 | C1-C2-C5-C6 96°; C5-C6-C7-F8 -34°; C12-C13-N14-O15 46°; C13-C17-C18-O19 -114°; C17-C18-O20-C21 -163° | 0.000 |
| 2 | C1-C2-C5-C6 146°; C5-C6-C7-F8 33°; C12-C13-N14-O15 134°; C13-C17-C18-O19 115°; C17-C18-O20-C21 -178° | 0.017 |
| 3 | C1-C2-C5-C6 -148°; C5-C6-C7-F8 90°; C12-C13-N14-O15 42°; C13-C17-C18-O19 66°; C17-C18-O20-C21 163° | 0.042 |

CC(=O)C[C@@H](Br)CCCC#N:

| conformer | shape | relative energy (eV) |
| --- | --- | --- |
| 1 | C1-C2-C4-C5 173°; C2-C4-C5-Br6 166°; C4-C5-C7-C8 174°; C5-C7-C8-C9 -175°; C7-C8-C9-C10 -61° | 0.000 |
| 2 | C1-C2-C4-C5 -149°; C2-C4-C5-Br6 68°; C4-C5-C7-C8 175°; C5-C7-C8-C9 -180°; C7-C8-C9-C10 59° | 0.012 |
| 3 | C1-C2-C4-C5 169°; C2-C4-C5-Br6 163°; C4-C5-C7-C8 162°; C5-C7-C8-C9 -76°; C7-C8-C9-C10 -68° | 0.027 |
| 4 | C1-C2-C4-C5 166°; C2-C4-C5-Br6 166°; C4-C5-C7-C8 -82°; C5-C7-C8-C9 57°; C7-C8-C9-C10 53° | 0.033 |
| 5 | C1-C2-C4-C5 164°; C2-C4-C5-Br6 155°; C4-C5-C7-C8 65°; C5-C7-C8-C9 67°; C7-C8-C9-C10 57° | 0.059 |

N/C=C/C=C/[N+](=O)[O-]:

| conformer | shape | relative energy (eV) |
| --- | --- | --- |
| 1 | H9-N1-C2-C3 16°; C2-C3-C4-C5 180°; C4-C5-N6-O7 0° | 0.000 |
| 2 | H9-N1-C2-C3 -12°; C2-C3-C4-C5 23°; C4-C5-N6-O7 -1° | 0.153 |